Enthalpies of homolysis of C=CCSC=Cc1ccco1, computed (gas phase, 298.15 K, ±2 kJ/mol):

| bond | radicals formed | enthalpy of homolysis (kJ/mol) |
| --- | --- | --- |
| C-C | [CH]=CSCC=C + [c]1ccco1 | 532.7 |
| C-H | C=CCSC=Cc1c[c]co1 + [H] (hydrogen atom) | 501.1 |
| C-H | C=CCSC=Cc1cc[c]o1 + [H] (hydrogen atom) | 501.0 |
| C-H | C=CCSC=Cc1[c]cco1 + [H] (hydrogen atom) | 498.5 |
| C-H | [CH]=CCSC=Cc1ccco1 + [H] (hydrogen atom) | 466.2 |
| C-H | C=[C]CSC=Cc1ccco1 + [H] (hydrogen atom) | 450.9 |
| C-H | C=CCSC=[C]c1ccco1 + [H] (hydrogen atom) | 439.2 |
| C-H | C=CCS[C]=Cc1ccco1 + [H] (hydrogen atom) | 437.9 |
| C-C | [CH]=C (vinyl radical) + [CH2]SC=Cc1ccco1 | 393.6 |
| C-S | C=CC[S] + [CH]=Cc1ccco1 | 373.2 |
| C-H | C=C[CH]SC=Cc1ccco1 + [H] (hydrogen atom) | 345.4 |
| C-S | [CH2]C=C (allyl radical) + [S]C=Cc1ccco1 | 205.2 |